Conformers (computed, gas phase, atoms numbered as in the SMILES, hydrogens last, ±0.4 kJ/mol)

COC(=O)c1cc(C(F)(F)F)oc1[C@@H](C)[C@@H]1CCCCS1

conformer: shape | relative energy (kJ/mol)
1: C1-O2-C3-O4 0°; O2-C3-C5-C6 -4°; C6-C7-C8-F9 -119°; O12-C13-C14-C15 -68°; C13-C14-C16-C17 178°; C14 on C16 equatorial | 0.00
2: C1-O2-C3-O4 0°; O2-C3-C5-C6 -1°; C6-C7-C8-F9 119°; O12-C13-C14-C15 -44°; C13-C14-C16-C17 61°; C14 on C16 equatorial | 1.08
3: C1-O2-C3-O4 0°; O2-C3-C5-C6 5°; C6-C7-C8-F9 120°; O12-C13-C14-C15 -26°; C13-C14-C16-C17 -64°; C14 on C16 equatorial | 1.82
4: C1-O2-C3-O4 0°; O2-C3-C5-C6 -179°; C6-C7-C8-F9 4°; O12-C13-C14-C15 -27°; C13-C14-C16-C17 -67°; C14 on C16 equatorial | 2.64
5: C1-O2-C3-O4 0°; O2-C3-C5-C6 177°; C6-C7-C8-F9 -119°; O12-C13-C14-C15 -42°; C13-C14-C16-C17 65°; C14 on C16 equatorial | 5.97

C#CC[C@H]1C=C[C@H](CC(C)=O)C=C1

1: C2-C3-C4-C5 62°; C6-C7-C8-C9 168°; C7-C8-C9-C10 167° | 0.00
2: C2-C3-C4-C5 62°; C6-C7-C8-C9 67°; C7-C8-C9-C10 -167° | 0.33
3: C2-C3-C4-C5 -62°; C6-C7-C8-C9 66°; C7-C8-C9-C10 -167° | 3.51

C[C@@](O)(C#N)CCC(=O)O

1: C1-C2-O3-H14 -164°; C1-C2-C6-C7 -158°; C2-C6-C7-C8 -67°; C6-C7-C8-O9 15°; C7-C8-O10-H19 -177°; hydrogen bond O3-H···O9 1.81 Å | 0.00
2: C1-C2-O3-H14 -164°; C1-C2-C6-C7 72°; C2-C6-C7-C8 82°; C6-C7-C8-O9 0°; C7-C8-O10-H19 180°; hydrogen bond O3-H···O9 2.05 Å | 6.11
3: C1-C2-O3-H14 176°; C1-C2-C6-C7 -177°; C2-C6-C7-C8 -77°; C6-C7-C8-O9 -84°; C7-C8-O10-H19 -179° | 12.61
4: C1-C2-O3-H14 -176°; C1-C2-C6-C7 -62°; C2-C6-C7-C8 -174°; C6-C7-C8-O9 6°; C7-C8-O10-H19 -179° | 12.64
5: C1-C2-O3-H14 60°; C1-C2-C6-C7 173°; C2-C6-C7-C8 -82°; C6-C7-C8-O9 -38°; C7-C8-O10-H19 178° | 13.04

O=C(/C=C/CCl)CCO

1: O1-C2-C3-C4 1°; C3-C4-C5-Cl6 0°; O1-C2-C7-C8 4°; C2-C7-C8-O9 -63°; C7-C8-O9-H18 66°; hydrogen bond O9-H···O1 2.15 Å | 0.00
2: O1-C2-C3-C4 -177°; C3-C4-C5-Cl6 122°; O1-C2-C7-C8 -5°; C2-C7-C8-O9 65°; C7-C8-O9-H18 -68°; hydrogen bond O9-H···O1 2.16 Å | 0.23
3: O1-C2-C3-C4 -5°; C3-C4-C5-Cl6 118°; O1-C2-C7-C8 3°; C2-C7-C8-O9 -63°; C7-C8-O9-H18 67°; hydrogen bond O9-H···O1 2.17 Å | 1.97
4: O1-C2-C3-C4 -1°; C3-C4-C5-Cl6 0°; O1-C2-C7-C8 0°; C2-C7-C8-O9 180°; C7-C8-O9-H18 180° | 10.76

C(#C[C@@H]1Cc2ccc3ccccc3c2C1)C1CCCCCCC1

1: differs in other angles | 0.00
2: differs in other angles | 1.57
3: differs in other angles | 6.29
4: differs in other angles | 7.77
5: differs in other angles | 15.29

NCCC(Cl)=C=O

1: H8-N1-C2-C3 -174°; N1-C2-C3-C4 -63°; C2-C3-C4-Cl5 -65° | 0.00
2: H8-N1-C2-C3 59°; N1-C2-C3-C4 62°; C2-C3-C4-Cl5 64° | 1.51
3: H8-N1-C2-C3 -79°; N1-C2-C3-C4 -68°; C2-C3-C4-Cl5 -74° | 5.01
4: H8-N1-C2-C3 -70°; N1-C2-C3-C4 176°; C2-C3-C4-Cl5 -68° | 5.20
5: H8-N1-C2-C3 61°; N1-C2-C3-C4 -176°; C2-C3-C4-Cl5 67° | 5.33